# Reaction enthalpies from bond strengths, computed (gas phase, 298.15 K, bond dissociation enthalpies in kJ/mol, ±2 kJ/mol)

C=CCOc1cccc(N(C)C)c1 + hydrogen chloride (Cl) → C=CCOc1cc(Cl)cc(N(C)C)c1 + hydrogen ([H][H])
Broken: C-H in C=CCOc1cccc(N(C)C)c1 469.0, Cl-H in hydrogen chloride (Cl) 431.1
Formed: C-Cl in C=CCOc1cc(Cl)cc(N(C)C)c1 405.8, H-H in hydrogen ([H][H]) 435.4
ΔH = 900.1 - 841.2 = 58.9 kJ/mol

OCc1cc2cccc(F)c2[nH]1 + chloromethane (CCl) → ethanol (CCO) + Fc1cccc2cc(Cl)[nH]c12
Broken: C-C in OCc1cc2cccc(F)c2[nH]1 451.5, C-Cl in chloromethane (CCl) 349.7
Formed: C-C in ethanol (CCO) 363.9, C-Cl in Fc1cccc2cc(Cl)[nH]c12 424.5
ΔH = 801.2 - 788.4 = 12.8 kJ/mol

NC(=O)NC(=O)O + hydrogen peroxide (OO) → NC(=O)N(O)C(=O)O + water (O)
Broken: N-H in NC(=O)NC(=O)O 487.2, O-O in hydrogen peroxide (OO) 209.5
Formed: N-O in NC(=O)N(O)C(=O)O 313.6, H-O in water (O) 496.4
ΔH = 696.7 - 810.0 = -113.3 kJ/mol

COC(=O)c1cccc(N)c1SC + hydrogen ([H][H]) → COC(=O)c1cccc(N)c1S + methane (C)
Broken: S-C in COC(=O)c1cccc(N)c1SC 270.7, H-H in hydrogen ([H][H]) 435.4
Formed: S-H in COC(=O)c1cccc(N)c1S 331.9, C-H in methane (C) 438.0
ΔH = 706.1 - 769.9 = -63.8 kJ/mol